**Calculated reaction thermochemistry (isolated molecules, 298.15 K, ±0.6 kcal/mol)**

reaction: type, heat of reaction (kcal/mol), Gibbs energy of reaction (kcal/mol)
- CC1CCNCC1 + ClCl (chlorine) -> CC1(Cl)CCNCC1 + Cl (hydrogen chloride): chlorination of a saturated carbon, -33.9, -33.0
- CC1CCNCC1 + ClCl (chlorine) -> CC1CCNC(Cl)C1 + Cl (hydrogen chloride): chlorination of a saturated carbon, -32.6, -32.2